Tautomeric equilibria (computed, gas phase, 298.15 K, ±0.5 kcal/mol)

| tautomer A | tautomer B | ΔH (A to B) (kcal/mol) | ΔG (A to B) (kcal/mol) | B at equilibrium (%) |
| --- | --- | --- | --- | --- |
| C=C(O)NC1CN(C=O)CCO1 | CC(=O)NC1CN(C=O)CCO1 | -23.8 | -24.0 | >99 |
| CC(O)=NC1CN(C=O)CCO1 | CC(=O)NC1CN(C=O)CCO1 | -9.7 | -10.1 | >99 |